Enthalpies of homolysis (computed, isolated molecules, 298.15 K, some bonds left out, from a machine-learned potential, ±0.5 kcal/mol):

**NCCC(=O)CC(=O)O**

bond	radicals formed	enthalpy of homolysis (kcal/mol)
O-H	NCCC(=O)CC([O])=O + [H] (hydrogen atom)	110.9
C-O	NCCC(=O)C[C]=O + [OH] (hydroxyl radical)	109.2
N-H	[NH]CCC(=O)CC(=O)O + [H] (hydrogen atom)	100.8
C-H	NC[CH]C(=O)CC(=O)O + [H] (hydrogen atom)	93.8
C-H	NCCC(=O)[CH]C(=O)O + [H] (hydrogen atom)	91.5
C-H	N[CH]CC(=O)CC(=O)O + [H] (hydrogen atom)	91.2
C-N	[NH2] (amino radical) + [CH2]CC(=O)CC(=O)O	87.7
C-C	[CH2]CN + O=[C]CC(=O)O	87.1
C-C	[CH2]C(=O)CCN + O=[C]O	85.4
C-C	NCC[C]=O + [CH2]C(=O)O	78.9
C-C	[CH2]N + [CH2]C(=O)CC(=O)O	78.4

**CC(=O)OC(C)Cl**

bond	radicals formed	enthalpy of homolysis (kcal/mol)
C-H	[CH2]C(Cl)OC(C)=O + [H] (hydrogen atom)	102.8
C-H	C[C](Cl)OC(C)=O + [H] (hydrogen atom)	99.3
C-H	[CH2]C(=O)OC(C)Cl + [H] (hydrogen atom)	98.5
C-O	C[C]=O (acetyl radical) + CC([O])Cl	97.6
C-C	[CH3] (methyl radical) + CC(Cl)O[C]=O	95.0
C-C	CC(=O)O[CH]Cl + [CH3] (methyl radical)	91.9
C-O	CC([O])=O + C[CH]Cl	87.4
C-Cl	C[CH]OC(C)=O + [Cl] (chlorine atom)	83.4

**C=CCOCBr**

bond	radicals formed	enthalpy of homolysis (kcal/mol)
C-H	[CH]=CCOCBr + [H] (hydrogen atom)	111.7
C-H	C=[C]COCBr + [H] (hydrogen atom)	109.4
C-C	[CH]=C (vinyl radical) + [CH2]OCBr	99.3
C-H	C=CCO[CH]Br + [H] (hydrogen atom)	97.3
C-O	C=CC[O] + [CH2]Br	87.9
C-H	C=C[CH]OCBr + [H] (hydrogen atom)	83.2
C-O	[CH2]C=C (allyl radical) + [O]CBr	71.5
C-Br	[CH2]OCC=C + [Br] (bromine atom)	69.9

**C#Cc1cocc1C**

bond	radicals formed	enthalpy of homolysis (kcal/mol)
C-C	[C]#C + Cc1[c]coc1	147.3
C-H	C#Cc1[c]occ1C + [H] (hydrogen atom)	120.3
C-H	C#Cc1co[c]c1C + [H] (hydrogen atom)	120.1
C-C	C#Cc1[c]coc1 + [CH3] (methyl radical)	112.5
C-H	C#Cc1cocc1[CH2] + [H] (hydrogen atom)	90.9

**CN(C)COCCc1ccccc1**

bond	radicals formed	enthalpy of homolysis (kcal/mol)
C-H	CN(C)COCCc1cc[c]cc1 + [H] (hydrogen atom)	112.8
C-H	CN(C)COCCc1[c]cccc1 + [H] (hydrogen atom)	112.6
C-H	CN(C)COCCc1c[c]ccc1 + [H] (hydrogen atom)	112.4
C-C	[CH2]COCN(C)C + [c]1ccccc1 (phenyl radical)	104.2
C-H	CN(C)CO[CH]Cc1ccccc1 + [H] (hydrogen atom)	95.1
C-H	CN(C)[CH]OCCc1ccccc1 + [H] (hydrogen atom)	93.8
C-H	[CH2]N(C)COCCc1ccccc1 + [H] (hydrogen atom)	93.5
C-H	CN(C)COC[CH]c1ccccc1 + [H] (hydrogen atom)	89.5
C-O	CN(C)C[O] + [CH2]Cc1ccccc1	86.5
C-O	[CH2]N(C)C + [O]CCc1ccccc1	82.0
C-N	C[N]C + [CH2]OCCc1ccccc1	80.9
C-N	[CH3] (methyl radical) + C[N]COCCc1ccccc1	80.4
C-C	[CH2]OCN(C)C + [CH2]c1ccccc1 (benzyl radical)	75.1

**C=CC(O)C(=O)OCCl**

bond	radicals formed	enthalpy of homolysis (kcal/mol)
C-H	[CH]=CC(O)C(=O)OCCl + [H] (hydrogen atom)	111.3
O-H	C=CC([O])C(=O)OCCl + [H] (hydrogen atom)	110.2
C-H	C=[C]C(O)C(=O)OCCl + [H] (hydrogen atom)	109.9
C-H	C=CC(O)C(=O)O[CH]Cl + [H] (hydrogen atom)	98.0
C-O	C=CC(O)C([O])=O + [CH2]Cl	87.8
C-C	[CH]=C (vinyl radical) + O=C([CH]O)OCCl	84.2
C-Cl	[CH2]OC(=O)C(O)C=C + [Cl] (chlorine atom)	81.5
C-O	C=C[CH]C(=O)OCCl + [OH] (hydroxyl radical)	77.0
C-C	C=C[CH]O + O=[C]OCCl	73.8
C-H	C=C[C](O)C(=O)OCCl + [H] (hydrogen atom)	71.4

**C#CCC=CS**

bond	radicals formed	enthalpy of homolysis (kcal/mol)
C-H	[C]#CCC=CS + [H] (hydrogen atom)	133.4
C-H	C#CC[C]=CS + [H] (hydrogen atom)	109.5
C-C	[C]#C + [CH2]C=CS	107.2
C-H	C#CCC=[C]S + [H] (hydrogen atom)	105.2
C-C	C#C[CH2] + [CH]=CS	89.4
C-S	[CH]=CCC#C + [SH] (sulfanyl radical)	87.3
S-H	C#CCC=C[S] + [H] (hydrogen atom)	80.0
C-H	C#C[CH]C=CS + [H] (hydrogen atom)	76.5

**COC(=O)OCc1ccncc1**

bond	radicals formed	enthalpy of homolysis (kcal/mol)
C-H	COC(=O)OCc1[c]cncc1 + [H] (hydrogen atom)	113.5
C-H	COC(=O)OCc1c[c]ncc1 + [H] (hydrogen atom)	107.5
C-O	C[O] (methoxy radical) + O=[C]OCc1ccncc1	102.8
C-O	CO[C]=O + [O]Cc1ccncc1	101.9
C-C	[CH2]OC(=O)OC + [c]1ccncc1	101.3
C-H	[CH2]OC(=O)OCc1ccncc1 + [H] (hydrogen atom)	100.1
C-O	[CH3] (methyl radical) + [O]C(=O)OCc1ccncc1	88.6
C-H	COC(=O)O[CH]c1ccncc1 + [H] (hydrogen atom)	86.3
C-O	COC([O])=O + [CH2]c1ccncc1	76.9